**Computed effects of one substituent (isolated molecules, 298.15 K, machine-learned potential, ±0.5 kcal/mol)**

Bond dissociation enthalpy

substituent,molecule,product,bond dissociation enthalpy (kcal/mol)
methoxy,COc1cccc(OCC(C)C)c1,COc1cccc([O])c1 + [CH2]C(C)C,66.8
methylthio,CSc1cccc(OCC(C)C)c1,CSc1cccc([O])c1 + [CH2]C(C)C,67.4
ethynyl,C#Cc1cccc(OCC(C)C)c1,C#Cc1cccc([O])c1 + [CH2]C(C)C,69.2
chloro,CC(C)COc1cccc(Cl)c1,[CH2]C(C)C + [O]c1cccc(Cl)c1,69.3
bromo,CC(C)COc1cccc(Br)c1,[CH2]C(C)C + [O]c1cccc(Br)c1,69.3
methoxycarbonyl,COC(=O)c1cccc(OCC(C)C)c1,COC(=O)c1cccc([O])c1 + [CH2]C(C)C,69.6
methylsulfonyl,CC(C)COc1cccc(S(C)(=O)=O)c1,[CH2]C(C)C + CS(=O)(=O)c1cccc([O])c1,71.2
nitro,CC(C)COc1cccc([N+](=O)[O-])c1,[CH2]C(C)C + [O]c1cccc([N+](=O)[O-])c1,71.6

substituent,molecule,product,bond dissociation enthalpy (kcal/mol)
methoxy,COCNC(=O)c1ccccc1,COCN[C]=O + [c]1ccccc1,100.8
vinyl,C=CCNC(=O)c1ccccc1,C=CCN[C]=O + [c]1ccccc1,101.0
methylthio,CSCNC(=O)c1ccccc1,CSCN[C]=O + [c]1ccccc1,101.3
methoxycarbonyl,COC(=O)CNC(=O)c1ccccc1,COC(=O)CN[C]=O + [c]1ccccc1,102.0
chloro,O=C(NCCl)c1ccccc1,O=[C]NCCl + [c]1ccccc1,102.1
formyl,O=CCNC(=O)c1ccccc1,O=[C]NCC=O + [c]1ccccc1,102.1
carboxy,O=C(O)CNC(=O)c1ccccc1,O=[C]NCC(=O)O + [c]1ccccc1,102.1
trifluoromethyl,O=C(NCC(F)(F)F)c1ccccc1,O=[C]NCC(F)(F)F + [c]1ccccc1,102.3

Deprotonation enthalpy

substituent,molecule,product,deprotonation enthalpy (kcal/mol)
chloro,COC(=O)CC(=O)Cl,COC(=O)[CH-]C(=O)Cl,329.8
hydroxymethyl,COC(=O)CC(=O)CO,COC(=O)[CH-]C(=O)CO,333.3
mercapto,COC(=O)CC(=O)S,COC(=O)[CH-]C(=O)S,334.2
acetoxy,COC(=O)CC(=O)OC(C)=O,COC(=O)[CH-]C(=O)OC(C)=O,335.1
benzyl,COC(=O)CC(=O)Cc1ccccc1,COC(=O)[CH-]C(=O)Cc1ccccc1,338.5
H,COC(=O)CC=O,COC(=O)[CH-]C=O,338.7
tert-butyl,COC(=O)CC(=O)C(C)(C)C,COC(=O)[CH-]C(=O)C(C)(C)C,343.6
isopropenyl,C=C(C)C(=O)CC(=O)OC,C=C(C)C(=O)[CH-]C(=O)OC,345.6